Bond dissociation enthalpy by substituent (computed, isolated molecules, 298.15 K, machine-learned potential, ±2 kJ/mol)

substituent: molecule | product | bond dissociation enthalpy (kJ/mol)
benzyl: CC(=O)OCC(C)CCc1ccccc1 | [CH2]C(CCc1ccccc1)COC(C)=O + [H] | 424
methylthio: CSCC(C)COC(C)=O | [CH2]C(COC(C)=O)CSC + [H] | 424
aminomethyl: CC(=O)OCC(C)CCN | [CH2]C(CCN)COC(C)=O + [H] | 425
acetyl: CC(=O)CC(C)COC(C)=O | [CH2]C(COC(C)=O)CC(C)=O + [H] | 425
phenyl: CC(=O)OCC(C)Cc1ccccc1 | [CH2]C(COC(C)=O)Cc1ccccc1 + [H] | 426
H: CC(=O)OCC(C)C | [CH2]C(C)COC(C)=O + [H] | 426
amino: CC(=O)OCC(C)CN | [CH2]C(CN)COC(C)=O + [H] | 426
cyclopropyl: CC(=O)OCC(C)CC1CC1 | [CH2]C(COC(C)=O)CC1CC1 + [H] | 427
methoxycarbonyl: COC(=O)CC(C)COC(C)=O | [CH2]C(COC(C)=O)CC(=O)OC + [H] | 427
methoxy: COCC(C)COC(C)=O | [CH2]C(COC)COC(C)=O + [H] | 427
methyl: CCC(C)COC(C)=O | [CH2]C(CC)COC(C)=O + [H] | 427
mercapto: CC(=O)OCC(C)CS | [CH2]C(CS)COC(C)=O + [H] | 427
bromo: CC(=O)OCC(C)CBr | [CH2]C(CBr)COC(C)=O + [H] | 428
fluoro: CC(=O)OCC(C)CF | [CH2]C(CF)COC(C)=O + [H] | 428
vinyl: C=CCC(C)COC(C)=O | [CH2]C(CC=C)COC(C)=O + [H] | 428
carboxy: CC(=O)OCC(C)CC(=O)O | [CH2]C(COC(C)=O)CC(=O)O + [H] | 429
acetoxy: CC(=O)OCC(C)COC(C)=O | [CH2]C(COC(C)=O)COC(C)=O + [H] | 429
hydroxy: CC(=O)OCC(C)CO | [CH2]C(CO)COC(C)=O + [H] | 429
nitro: CC(=O)OCC(C)C[N+](=O)[O-] | [CH2]C(COC(C)=O)C[N+](=O)[O-] + [H] | 429
methylsulfonyl: CC(=O)OCC(C)CS(C)(=O)=O | [CH2]C(COC(C)=O)CS(C)(=O)=O + [H] | 431

H: CCCCOP(=O)(O)O | [CH2]CC + [CH2]OP(=O)(O)O | 380
vinyl: C=CCCCCOP(=O)(O)O | [CH2]CCC=C + [CH2]OP(=O)(O)O | 381
bromo: O=P(O)(O)OCCCCBr | [CH2]OP(=O)(O)O + [CH2]CCBr | 382
trifluoromethyl: O=P(O)(O)OCCCCC(F)(F)F | [CH2]OP(=O)(O)O + [CH2]CCC(F)(F)F | 385
cyano: N#CCCCCOP(=O)(O)O | [CH2]CCC#N + [CH2]OP(=O)(O)O | 393
benzyl: O=P(O)(O)OCCCCCc1ccccc1 | [CH2]OP(=O)(O)O + [CH2]CCCc1ccccc1 | 395
amino: NCCCCOP(=O)(O)O | [CH2]CCN + [CH2]OP(=O)(O)O | 408
carbamoyl: NC(=O)CCCCOP(=O)(O)O | [CH2]CCC(N)=O + [CH2]OP(=O)(O)O | 417